Conformers (calculated, gas phase, atoms numbered as in the SMILES, hydrogens last, from a machine-learned potential, ±0.4 kJ/mol)

**OCC[C@@H]1[C@H]2C=CC=C[C@H]21**

| conformer | shape | relative energy (kJ/mol) |
| --- | --- | --- |
| 1 | H11-O1-C2-C3 -58°; O1-C2-C3-C4 63°; C2-C3-C4-C5 -88° | 0.00 |
| 2 | H11-O1-C2-C3 -179°; O1-C2-C3-C4 180°; C2-C3-C4-C5 156° | 3.12 |
| 3 | H11-O1-C2-C3 63°; O1-C2-C3-C4 179°; C2-C3-C4-C5 155° | 4.15 |
| 4 | H11-O1-C2-C3 -69°; O1-C2-C3-C4 -65°; C2-C3-C4-C5 157° | 6.73 |
| 5 | H11-O1-C2-C3 60°; O1-C2-C3-C4 73°; C2-C3-C4-C5 52° | 11.05 |

**C#C[C@]1(C[C@H](CC)C[C@@H]2CCNC2)O[C@@]2(NC)NCN[C@H]21**

| conformer | shape | relative energy (kJ/mol) |
| --- | --- | --- |
| 1 | C2-C3-C4-C5 45°; C3-C4-C5-C6 -163°; C4-C5-C6-C7 -64°; C4-C5-C8-C9 -85°; C5-C8-C9-C10 -69° | 0.00 |
| 2 | C2-C3-C4-C5 -52°; C3-C4-C5-C6 -63°; C4-C5-C6-C7 -60°; C4-C5-C8-C9 -90°; C5-C8-C9-C10 -177° | 5.07 |
| 3 | C2-C3-C4-C5 49°; C3-C4-C5-C6 -178°; C4-C5-C6-C7 59°; C4-C5-C8-C9 -175°; C5-C8-C9-C10 -86° | 6.37 |
| 4 | C2-C3-C4-C5 -86°; C3-C4-C5-C6 -172°; C4-C5-C6-C7 -70°; C4-C5-C8-C9 180°; C5-C8-C9-C10 177° | 9.95 |
| 5 | C2-C3-C4-C5 49°; C3-C4-C5-C6 56°; C4-C5-C6-C7 176°; C4-C5-C8-C9 -45°; C5-C8-C9-C10 -61° | 15.35 |

**CCC/N=C(/CC(C)(C)C)OC**

| conformer | shape | relative energy (kJ/mol) |
| --- | --- | --- |
| 1 | C1-C2-C3-N4 64°; C2-C3-N4-C5 -175°; N4-C5-C6-C7 -2°; C5-C6-C7-C8 -179°; N4-C5-O11-C12 174° | 0.00 |
| 2 | C1-C2-C3-N4 65°; C2-C3-N4-C5 -152°; N4-C5-C6-C7 90°; C5-C6-C7-C8 -59°; N4-C5-O11-C12 152° | 0.82 |
| 3 | C1-C2-C3-N4 -180°; C2-C3-N4-C5 179°; N4-C5-C6-C7 -84°; C5-C6-C7-C8 -58°; N4-C5-O11-C12 -161° | 1.42 |
| 4 | C1-C2-C3-N4 65°; C2-C3-N4-C5 -127°; N4-C5-C6-C7 -1°; C5-C6-C7-C8 -61°; N4-C5-O11-C12 178° | 2.10 |

**CCC/N=C(\CC(C)(C)C)OC**

| conformer | shape | relative energy (kJ/mol) |
| --- | --- | --- |
| 1 | C1-C2-C3-N4 -66°; C2-C3-N4-C5 131°; N4-C5-C6-C7 93°; C5-C6-C7-C8 -61°; N4-C5-O11-C12 -1° | 0.00 |
| 2 | C1-C2-C3-N4 178°; C2-C3-N4-C5 131°; N4-C5-C6-C7 -97°; C5-C6-C7-C8 -60°; N4-C5-O11-C12 3° | 1.68 |
| 3 | C1-C2-C3-N4 -62°; C2-C3-N4-C5 -135°; N4-C5-C6-C7 -93°; C5-C6-C7-C8 62°; N4-C5-O11-C12 1° | 1.74 |
| 4 | C1-C2-C3-N4 176°; C2-C3-N4-C5 96°; N4-C5-C6-C7 101°; C5-C6-C7-C8 -60°; N4-C5-O11-C12 -1° | 2.39 |
| 5 | C1-C2-C3-N4 64°; C2-C3-N4-C5 -171°; N4-C5-C6-C7 102°; C5-C6-C7-C8 -61°; N4-C5-O11-C12 -2° | 2.47 |

**CC(=O)Oc1cc(Br)no1**

| conformer | shape | relative energy (kJ/mol) |
| --- | --- | --- |
| 1 | C1-C2-O4-C5 179°; C2-O4-C5-C6 2° | 0.00 |
| 2 | C1-C2-O4-C5 -176°; C2-O4-C5-C6 -101° | 6.53 |
| 3 | C1-C2-O4-C5 4°; C2-O4-C5-C6 -114° | 19.00 |

**COC(=O)OCS(C)(=O)=O**

| conformer | shape | relative energy (kJ/mol) |
| --- | --- | --- |
| 1 | C1-O2-C3-O4 1°; O2-C3-O5-C6 172°; C3-O5-C6-S7 -98°; O5-C6-S7-C8 -62° | 0.00 |
| 2 | C1-O2-C3-O4 0°; O2-C3-O5-C6 -177°; C3-O5-C6-S7 -95°; O5-C6-S7-C8 73° | 1.37 |
| 3 | C1-O2-C3-O4 0°; O2-C3-O5-C6 180°; C3-O5-C6-S7 -171°; O5-C6-S7-C8 -57° | 5.01 |
| 4 | C1-O2-C3-O4 -178°; O2-C3-O5-C6 -178°; C3-O5-C6-S7 91°; O5-C6-S7-C8 -80° | 10.77 |
| 5 | C1-O2-C3-O4 175°; O2-C3-O5-C6 174°; C3-O5-C6-S7 -78°; O5-C6-S7-C8 103° | 10.97 |